**Computed isomers of C8H16N2O (gas phase, 298.15 K, machine-learned potential, ±0.009 eV)**

isomer: enthalpy above the lowest of these (eV)
CN(C)[C@H]1C[C@@H](N)CCC1=O: 0.042
CN(C)[C@H]1C[C@H](N)CCC1=O: 0.000